Calculated positions (Å) and forces (eV/Å, ±0.009), one bond to hydrogen stretched or pressed. Atoms in the order of the SMILES, hydrogens last

molecule,bond,relaxed length (Å),length (Å),"force on H, away from its neighbour (eV/Å)",energy above the relaxed shape (eV)
Nc1ccc([C@H]2C=C(C=O)C2)cc1,N1–H15,1.01,0.93,4.77,0.18

Nc1ccc([C@H]2C=C(C=O)C2)cc1

atom,x (Å),y (Å),z (Å),Fx (eV/Å),Fy (eV/Å),Fz (eV/Å)
N1,-1.22,-3.46,-2.30,-1.53,-0.60,4.33
C2,-0.97,-2.39,-1.44,-0.06,-0.06,0.09
C3,0.09,-1.51,-1.69,0.01,-0.02,-0.04
C4,0.38,-0.48,-0.80,0.00,0.03,0.02
C5,-0.38,-0.30,0.36,0.00,0.02,0.00
C6,-0.08,0.83,1.31,0.02,0.00,-0.01
C7,1.38,1.09,1.65,-0.01,-0.02,0.01
C8,1.36,2.34,1.16,0.02,0.01,0.01
C9,2.39,3.38,1.09,-0.01,-0.02,0.00
O10,2.20,4.48,0.62,0.00,0.01,0.00
C11,-0.08,2.29,0.72,0.01,-0.01,-0.03
C12,-1.43,-1.18,0.60,-0.02,0.00,0.01
C13,-1.72,-2.21,-0.28,0.06,0.04,-0.02
H14,-2.16,-3.79,-2.28,0.02,-0.02,0.08
H15,-0.93,-3.32,-3.17,1.53,0.67,-4.47
H16,0.69,-1.63,-2.58,0.00,0.00,0.00
H17,1.20,0.19,-1.01,-0.01,-0.01,0.00
H18,-0.71,0.74,2.20,0.00,0.00,0.00
H19,2.14,0.47,2.11,-0.01,0.01,-0.01
H20,3.37,3.10,1.51,0.00,0.00,0.00
H21,-0.24,2.32,-0.35,0.00,0.00,0.02
H22,-0.75,2.99,1.22,-0.01,0.01,0.01
H23,-2.02,-1.07,1.50,0.00,0.00,0.00
H24,-2.54,-2.89,-0.07,-0.02,-0.02,0.00